# Geometry and vibrations, computed (gas phase, Å, at the energy minimum)

## NC(=O)[C@@H]1C[C@H]2CCN[C@H]21, C7H12N2O

22
C7H12N2O
N -0.22 -1.61 -2.73
C -0.64 -0.40 -2.26
O -0.96 0.51 -3.01
C -0.64 -0.28 -0.76
C -1.19 1.02 -0.17
C 0.17 1.30 0.52
C 0.26 0.97 2.01
C 0.41 -0.56 2.03
N 1.20 -0.92 0.84
C 0.77 0.03 -0.18
H -0.05 -1.70 -3.71
H 0.18 -2.28 -2.10
H -1.04 -1.20 -0.32
H -1.43 1.74 -0.95
H -2.03 0.91 0.51
H 0.63 2.26 0.27
H -0.60 1.32 2.57
H 1.16 1.43 2.43
H 0.89 -0.94 2.93
H -0.57 -1.03 1.95
H 2.18 -0.76 1.04
H 1.55 0.18 -0.92

Vibrational wavenumbers, cm⁻¹: 35, 56, 151, 215, 240, 275, 353, 396, 431, 551, 591, 609, 644, 730, 765, 796, 823, 853, 864, 913, 952, 955, 976, 1013, 1025, 1077, 1086, 1114, 1129, 1160, 1183, 1194, 1218, 1242, 1263, 1272, 1284, 1321, 1332, 1357, 1376, 1416, 1454, 1484, 1492, 1514, 1628, 1765, 3043, 3048, 3067, 3079, 3097, 3101, 3110, 3121, 3137, 3511, 3597, 3735
Zero-point energy: 120.4 kcal/mol
Entropy at 298.15 K (vibrations below 60 cm^-1 counted as 60): 395.3 J/(mol K)
Rotational constants (GHz): 2.844, 0.956, 0.796

## NC(=O)[C@@H]1C[C@@H]2CSC[C@H]2N1C#C[C@H]1C[C@](O)(F)CCO1, C14H19FN2O3S

40
C14H19FN2O3S
N 0.73 -2.53 0.03
C -0.56 -2.94 -0.02
O -0.94 -4.03 0.39
C -1.58 -2.04 -0.71
C -2.01 -2.72 -2.04
C -2.16 -1.54 -2.99
C -2.04 -1.65 -4.49
S -1.60 0.07 -5.01
C -1.19 0.65 -3.31
C -1.00 -0.65 -2.57
N -1.14 -0.69 -1.12
C -0.43 0.11 -0.33
C 0.23 0.82 0.40
C 1.02 1.64 1.30
C 0.33 1.82 2.65
C 1.21 2.59 3.60
O 0.58 2.66 4.82
F 1.33 3.90 3.10
C 2.61 2.02 3.66
C 3.16 1.84 2.25
O 2.30 1.02 1.48
H 1.35 -3.12 0.55
H 0.96 -1.55 -0.02
H -2.42 -1.95 -0.02
H -2.92 -3.30 -1.90
H -1.22 -3.38 -2.38
H -3.07 -0.99 -2.75
H -1.25 -2.33 -4.79
H -2.97 -1.93 -4.98
H -2.01 1.22 -2.89
H -0.29 1.26 -3.36
H -0.06 -1.11 -2.89
H 1.17 2.63 0.85
H -0.62 2.35 2.53
H 0.13 0.83 3.08
H 1.17 3.08 5.45
H 2.57 1.06 4.17
H 3.25 2.70 4.23
H 3.29 2.81 1.77
H 4.12 1.33 2.27

Vibrational wavenumbers, cm⁻¹: 15, 20, 28, 37, 49, 82, 87, 124, 143, 155, 186, 226, 269, 280, 298, 305, 318, 336, 347, 368, 392, 403, 435, 455, 464, 493, 507, 513, 523, 534, 556, 571, 599, 610, 636, 651, 703, 737, 747, 774, 796, 837, 854, 890, 908, 920, 938, 945, 980, 989, 1015, 1029, 1043, 1056, 1074, 1084, 1114, 1123, 1124, 1136, 1148, 1155, 1168, 1196, 1200, 1217, 1228, 1246, 1250, 1278, 1285, 1290, 1299, 1314, 1320, 1345, 1358, 1364, 1375, 1395, 1398, 1400, 1402, 1412, 1434, 1456, 1465, 1482, 1498, 1502, 1505, 1510, 1637, 1759, 2306, 2969, 3005, 3020, 3034, 3050, 3062, 3069, 3073, 3076, 3077, 3111, 3124, 3135, 3136, 3141, 3144, 3550, 3684, 3814
Zero-point energy: 205.4 kcal/mol
Entropy at 298.15 K (vibrations below 60 cm^-1 counted as 60): 609.2 J/(mol K)
Rotational constants (GHz): 0.490, 0.123, 0.108

## NC(=O)[C@@H]1C[C@H]2CSC[C@H]2N1C#C[C@@H]1C[C@@](O)(F)CCO1, C14H19FN2O3S

40
C14H19FN2O3S
N -2.41 -2.24 -0.20
C -2.25 -1.82 1.08
O -2.22 -2.57 2.04
C -2.20 -0.32 1.28
C -3.59 0.25 1.54
C -3.45 1.74 1.20
C -3.11 2.61 2.41
S -2.14 3.98 1.76
C -1.23 2.80 0.74
C -2.28 1.82 0.20
N -1.79 0.43 0.09
C -0.53 0.25 -0.37
C 0.58 0.08 -0.82
C 1.91 -0.17 -1.34
C 2.25 -1.66 -1.27
C 3.67 -1.90 -1.74
O 4.09 -3.20 -1.58
F 3.70 -1.59 -3.11
C 4.65 -0.98 -1.05
C 4.16 0.46 -1.13
O 2.86 0.58 -0.58
H -2.41 -3.23 -0.37
H -2.30 -1.59 -0.95
H -1.53 -0.14 2.13
H -4.30 -0.24 0.86
H -3.91 0.07 2.56
H -4.36 2.12 0.74
H -3.99 2.99 2.92
H -2.50 2.05 3.13
H -0.68 3.32 -0.04
H -0.51 2.26 1.36
H -2.61 2.15 -0.79
H 1.96 0.16 -2.39
H 2.16 -2.00 -0.24
H 1.56 -2.23 -1.90
H 3.42 -3.79 -1.94
H 4.73 -1.29 -0.01
H 5.63 -1.09 -1.52
H 4.80 1.12 -0.55
H 4.16 0.80 -2.17

Vibrational wavenumbers, cm⁻¹: 10, 22, 31, 51, 58, 76, 87, 106, 147, 154, 186, 201, 249, 279, 290, 305, 313, 334, 350, 372, 381, 391, 427, 455, 459, 473, 500, 506, 515, 550, 572, 592, 609, 627, 636, 678, 740, 769, 774, 781, 791, 825, 847, 897, 916, 921, 931, 948, 960, 982, 991, 1008, 1030, 1045, 1061, 1072, 1106, 1116, 1122, 1142, 1151, 1163, 1167, 1183, 1190, 1219, 1228, 1241, 1255, 1275, 1281, 1292, 1304, 1315, 1330, 1337, 1347, 1356, 1364, 1367, 1372, 1378, 1399, 1409, 1428, 1450, 1464, 1476, 1484, 1488, 1496, 1511, 1610, 1771, 2313, 3002, 3019, 3028, 3038, 3050, 3055, 3066, 3071, 3082, 3100, 3119, 3125, 3127, 3130, 3131, 3138, 3599, 3738, 3817
Zero-point energy: 205.3 kcal/mol
Entropy at 298.15 K (vibrations below 60 cm^-1 counted as 60): 612.5 J/(mol K)
Rotational constants (GHz): 0.461, 0.136, 0.112

## NC(=O)[C@@H]1C[C@@H]2OC[C@@H]2[C@@]1(CCCc1nnn[nH]1)OC(F)(F)F, C12H16F3N5O3

39
C12H16F3N5O3
N 0.79 -2.37 -0.49
C 1.03 -1.43 0.44
O 2.15 -0.95 0.62
C -0.13 -0.95 1.30
C -1.19 -2.01 1.66
C -2.31 -1.85 0.65
O -2.00 -2.48 -0.63
C -2.08 -1.19 -1.31
C -2.20 -0.45 0.03
C -0.94 0.21 0.63
C -0.22 1.06 -0.41
C 0.94 1.94 0.07
C 1.70 2.54 -1.12
C 2.22 1.52 -2.07
N 2.18 1.60 -3.38
N 2.73 0.44 -3.84
N 3.09 -0.32 -2.86
N 2.79 0.35 -1.74
O -1.54 1.11 1.62
C -1.05 1.35 2.84
F -1.27 0.33 3.69
F -1.68 2.41 3.32
F 0.26 1.59 2.87
H 1.56 -2.67 -1.06
H -0.14 -2.72 -0.64
H 0.37 -0.59 2.19
H -1.58 -1.80 2.65
H -0.79 -3.02 1.66
H -3.28 -2.18 1.01
H -2.98 -1.13 -1.91
H -1.21 -1.01 -1.93
H -3.04 0.23 0.12
H -0.97 1.69 -0.89
H 0.15 0.38 -1.18
H 0.56 2.75 0.69
H 1.62 1.36 0.69
H 2.53 3.14 -0.74
H 1.06 3.21 -1.69
H 2.87 -0.11 -0.83

Vibrational wavenumbers, cm⁻¹: 25, 47, 64, 71, 94, 95, 113, 130, 140, 168, 184, 206, 227, 235, 249, 257, 295, 314, 322, 328, 386, 402, 430, 456, 481, 505, 536, 580, 604, 619, 657, 669, 689, 691, 705, 724, 733, 788, 795, 802, 822, 838, 857, 866, 889, 902, 921, 970, 996, 1001, 1010, 1012, 1035, 1048, 1056, 1073, 1083, 1084, 1103, 1107, 1114, 1148, 1153, 1178, 1185, 1190, 1215, 1217, 1244, 1248, 1266, 1268, 1276, 1296, 1302, 1326, 1342, 1351, 1358, 1361, 1362, 1365, 1390, 1406, 1427, 1430, 1462, 1484, 1485, 1493, 1515, 1530, 1601, 1649, 1719, 3033, 3057, 3066, 3076, 3076, 3084, 3104, 3106, 3122, 3128, 3130, 3143, 3152, 3405, 3448, 3661
Zero-point energy: 191.0 kcal/mol
Entropy at 298.15 K (vibrations below 60 cm^-1 counted as 60): 599.7 J/(mol K)
Rotational constants (GHz): 0.393, 0.208, 0.169

## NC(=O)[C@@H]1C[C@@H]2S[C@@H]2C[C@@H]1COc1cccnn1, C12H15N3O2S

33
C12H15N3O2S
N 0.84 -1.70 -1.88
C 1.98 -1.05 -1.53
O 3.08 -1.45 -1.84
C 1.84 0.27 -0.77
C 2.96 0.40 0.26
C 2.95 1.76 0.93
S 2.21 1.91 2.60
C 1.70 2.55 0.97
C 0.44 2.06 0.28
C 0.47 0.59 -0.16
C 0.09 -0.37 0.97
O -1.29 -0.20 1.35
C -2.22 -0.75 0.57
C -3.56 -0.61 1.00
C -4.51 -1.20 0.21
C -4.08 -1.87 -0.94
N -2.81 -1.96 -1.30
N -1.87 -1.39 -0.53
H 0.97 -2.57 -2.37
H -0.07 -1.50 -1.49
H 2.01 1.03 -1.54
H 3.91 0.24 -0.25
H 2.87 -0.40 1.00
H 3.86 2.33 0.85
H 1.82 3.63 0.92
H -0.43 2.24 0.91
H 0.32 2.67 -0.61
H -0.29 0.48 -0.94
H 0.25 -1.41 0.68
H 0.65 -0.15 1.87
H -3.78 -0.08 1.91
H -5.56 -1.15 0.46
H -4.78 -2.36 -1.61

Vibrational wavenumbers, cm⁻¹: 44, 48, 66, 76, 100, 109, 169, 186, 202, 242, 290, 291, 306, 363, 376, 390, 429, 478, 514, 527, 550, 566, 591, 614, 626, 636, 652, 667, 718, 753, 763, 809, 825, 831, 870, 895, 942, 945, 964, 1007, 1010, 1010, 1015, 1029, 1048, 1061, 1070, 1099, 1119, 1136, 1142, 1172, 1183, 1189, 1229, 1251, 1268, 1284, 1286, 1326, 1335, 1352, 1361, 1368, 1378, 1398, 1405, 1413, 1430, 1441, 1478, 1487, 1502, 1522, 1601, 1643, 1665, 1742, 3007, 3027, 3067, 3068, 3082, 3084, 3126, 3147, 3158, 3162, 3199, 3212, 3225, 3471, 3671
Zero-point energy: 168.1 kcal/mol
Entropy at 298.15 K (vibrations below 60 cm^-1 counted as 60): 527.2 J/(mol K)
Rotational constants (GHz): 0.620, 0.258, 0.195